Relaxed molecules: calculated positions (Å); atoms in the order of the SMILES, hydrogens last

# N#C[C@@](O)(CC(=O)O)CC(F)(F)F

atom x y z
N1 0.574 -0.835 2.667
C2 0.352 -0.241 1.702
C3 0.097 0.522 0.451
O4 0.780 1.751 0.498
C5 0.549 -0.325 -0.744
C6 2.037 -0.552 -0.750
O7 2.846 0.088 -0.123
O8 2.379 -1.552 -1.569
C9 -1.377 0.930 0.372
C10 -2.379 -0.162 0.094
F11 -2.216 -1.226 0.882
F12 -2.306 -0.599 -1.174
F13 -3.619 0.294 0.278
H14 1.726 1.541 0.503
H15 0.289 0.200 -1.666
H16 0.047 -1.290 -0.764
H17 3.343 -1.619 -1.545
H18 -1.467 1.668 -0.423
H19 -1.652 1.406 1.310

Angles: N1–C2–C3 179°, C2–C3–O4 110°, C2–C3–C5 109°, C2–C3–C9 110°, O4–C3–C5 111°, O4–C3–C9 104°, C5–C3–C9 113°, C3–C5–C6 112°, C5–C6–O7 125°, C5–C6–O8 112°, O7–C6–O8 123°, C3–C9–C10 117°, C9–C10–F11 113°, C9–C10–F12 112°, C9–C10–F13 110°, F11–C10–F12 107°, F11–C10–F13 108°, F12–C10–F13 107°

# C[C@@H]1C[C@H]1/C=C/C(=O)O

atom x y z
C1 -0.454 -0.674 -2.821
C2 -0.563 -0.228 -1.390
C3 -0.634 1.223 -1.066
C4 0.624 0.448 -0.730
C5 0.956 0.145 0.669
C6 0.077 -0.004 1.667
C7 0.553 -0.328 3.021
O8 1.699 -0.494 3.358
O9 -0.476 -0.424 3.895
H10 -1.438 -0.744 -3.283
H11 0.137 0.038 -3.398
H12 0.026 -1.649 -2.895
H13 -1.110 -0.887 -0.729
H14 -1.237 1.545 -0.231
H15 -0.570 1.924 -1.887
H16 1.473 0.622 -1.377
H17 2.004 0.015 0.917
H18 -0.991 0.104 1.536
H19 -0.078 -0.633 4.749

Angles: C1–C2–C3 120°, C1–C2–C4 119°, C3–C2–C4 61°, C2–C3–C4 61°, C2–C4–C3 59°, C2–C4–C5 120°, C3–C4–C5 120°, C4–C5–C6 126°, C5–C6–C7 120°, C6–C7–O8 127°, C6–C7–O9 111°, O8–C7–O9 122°

C5=C6 E: C4 and C7 on opposite sides